Computed enthalpies of isomers of C8H13NO3 (gas phase, 298.15 K, from a machine-learned potential, ±0.5 kcal/mol)

{"isomer": "C#CCCOCOCNC(C)=O", "delta_h_relative_to_the_lowest_isomer_listed_kcal_per_mol": 71.3}
{"isomer": "CC(=O)ON1CCC(C=O)CC1", "delta_h_relative_to_the_lowest_isomer_listed_kcal_per_mol": 56.3}
{"isomer": "C=CN1CCO[C@H](OC(C)=O)C1", "delta_h_relative_to_the_lowest_isomer_listed_kcal_per_mol": 41.8}
{"isomer": "COC(=O)[C@H]1CCC[C@@H](C=O)N1", "delta_h_relative_to_the_lowest_isomer_listed_kcal_per_mol": 29.0}
{"isomer": "CC(C)(C)COC(=O)OCC#N", "delta_h_relative_to_the_lowest_isomer_listed_kcal_per_mol": 25.0}
{"isomer": "COC(=O)N1CCC(C=O)CC1", "delta_h_relative_to_the_lowest_isomer_listed_kcal_per_mol": 21.1}
{"isomer": "CC(=O)O[C@H]1CCC[C@H](C=O)N1", "delta_h_relative_to_the_lowest_isomer_listed_kcal_per_mol": 18.7}
{"isomer": "COC(=O)C1CCN(C=O)CC1", "delta_h_relative_to_the_lowest_isomer_listed_kcal_per_mol": 13.8}
{"isomer": "CC(=O)[C@H]1CCC[C@H](C(=O)O)N1", "delta_h_relative_to_the_lowest_isomer_listed_kcal_per_mol": 10.8}
{"isomer": "CC(=O)OC1CCN(C=O)CC1", "delta_h_relative_to_the_lowest_isomer_listed_kcal_per_mol": 8.4}
{"isomer": "CC(=O)C1CCN(C(=O)O)CC1", "delta_h_relative_to_the_lowest_isomer_listed_kcal_per_mol": 3.4}
{"isomer": "CC(=O)N1CCC(C(=O)O)CC1", "delta_h_relative_to_the_lowest_isomer_listed_kcal_per_mol": 0.0}